Computed reaction enthalpies from bond strengths (gas phase, 298.15 K, bond dissociation enthalpies in kJ/mol, ±2 kJ/mol)

CS(=O)(=O)CO[SiH2]Cl + Cl → CS(=O)(=O)C(Cl)O[SiH2]Cl + [H][H]; broken C-H in CS(=O)(=O)CO[SiH2]Cl 403.0, Cl-H in Cl 431.1; formed C-Cl in CS(=O)(=O)C(Cl)O[SiH2]Cl 325.7, H-H in [H][H] 435.4; ΔH 834.1 - 761.1 = 73.0 kJ/mol